# Conformers of C[C@](COCc1ccccc1)(CS(C)(=O)=O)[C@H]1CCS1, calculated (isolated molecules, atoms numbered as in the SMILES, hydrogens last, ±0.004 eV)

conformer	shape	relative energy (eV)
1	C1-C2-C3-O4 -160°; C2-C3-O4-C5 163°; C3-O4-C5-C6 -163°; O4-C5-C6-C7 -97°; C1-C2-C12-S13 54°	0.000
2	C1-C2-C3-O4 -70°; C2-C3-O4-C5 -166°; C3-O4-C5-C6 162°; O4-C5-C6-C7 101°; C1-C2-C12-S13 -178°	0.025
3	C1-C2-C3-O4 -60°; C2-C3-O4-C5 -166°; C3-O4-C5-C6 171°; O4-C5-C6-C7 104°; C1-C2-C12-S13 171°	0.027
4	C1-C2-C3-O4 -165°; C2-C3-O4-C5 163°; C3-O4-C5-C6 65°; O4-C5-C6-C7 -127°; C1-C2-C12-S13 54°	0.029
5	C1-C2-C3-O4 64°; C2-C3-O4-C5 -179°; C3-O4-C5-C6 -67°; O4-C5-C6-C7 -48°; C1-C2-C12-S13 76°	0.030